Enthalpies of isomers (computed, gas phase, 298.15 K)

**C11H17N3O3S (±0.8 kcal/mol)**

isomer                                        ΔH relative to the lowest isomer listed (kcal/mol)
CS(=O)(=O)[C@@H]1CCCC[C@@H]1CC(=O)c1nc[nH]n1  12.4
CC(=O)N(c1ccc(S(N)(=O)=O)nc1)C(C)(C)C         6.1
CO[C@@]1(O)NC[C@@H](Cc2ccns2)[C@@H]1NC(C)=O   0.0

**C15H19N5O2 (±0.9 kcal/mol)**

isomer                                          ΔH relative to the lowest isomer listed (kcal/mol)
C[C@@H](c1ccccc1)C1([C@H](NN)C(=O)c2nnno2)CCC1  106.3
CNc1ccc(C(=O)N[C@@H]2CCCN2)c(Oc2c[nH]cn2)c1     14.1
CC(C)(C)c1nc(CO)cc(CNC(=O)c2cnccn2)n1           0.0

**C5H8O4S (±0.5 kcal/mol)**

isomer                       ΔH relative to the lowest isomer listed (kcal/mol)
O=C(OO)[C@@H]1C[C@@H](S)CO1  77.9
CS(=O)(=O)[C@@H]1CCC(=O)O1   16.6
CC(=O)OCSCC(=O)O             0.0

**C11H13ClO (±0.6 kcal/mol)**

isomer                      ΔH relative to the lowest isomer listed (kcal/mol)
O=CCC[C@@H](Cl)Cc1ccccc1    6.0
CC(=O)c1cccc(Cl)c1C(C)C     5.0
CC(=O)CC[C@@H](Cl)c1ccccc1  0.0